# Enthalpies of isomers (computed, isolated molecules, 298.15 K)

## C8H13O4P (±0.6 kcal/mol)

isomer: relative enthalpy (kcal/mol)
C=C[C@H](OC(=O)CP(C)C)C(=O)O: 0.0
CC(=O)OCC(=O)C(=O)CP(C)C: 6.2
COC(=O)COC(=O)/C=C/P(C)C: 11.0
COC(=O)C(=O)/C=C/[C@H](O)P(C)C: 27.0

## C7H9NO2 (±0.5 kcal/mol)

NC(=O)CCc1ccco1: 0.0
C=C(C)[C@H](CC#N)C(=O)O: 3.4
CC(=O)Nc1cocc1C: 4.4
C=C(C)/C=C/C=N/C(=O)O: 14.6
COc1ccc(CO)nc1: 16.6
COC/N=C/c1ccco1: 40.3
C#C[C@H]1C(=O)N[C@H]1CCO: 50.8
O=[N+]([O-])/C=C/C=C/C1CC1: 104.1

## C5H7N3O3 (±0.2 kcal/mol)

CO/C(CC#N)=N/C[N+](=O)[O-]: 0.0
CO/C(CC#N)=N\C[N+](=O)[O-]: 3.7

## C2H6N2O (±0.15 kcal/mol)

C/C(N)=N/O: 0.0
C/C(N)=N\O: 4.1